Isomers (computed, isolated molecules, 298.15 K):

**C7H8F3NO2 (±0.6 kcal/mol)**

isomer: ΔH relative to the lowest isomer listed (kcal/mol)
CC(=O)N/C=C\C(=O)CC(F)(F)F: 0.0
NC(=O)CC(=O)/C=C/CC(F)(F)F: 3.8
NC(=O)C/C=C\C(=O)CC(F)(F)F: 6.0
CC(=O)N/C=C\[C@@H](C=O)C(F)(F)F: 12.7
N[C@@](O)(Cc1ccco1)C(F)(F)F: 17.4
C=CO[C@@H](/C=C/C(F)(F)F)C(N)=O: 29.6
C=C[C@@H](O/C=C/C(F)(F)F)C(N)=O: 30.1
C=C[C@@H](O/C=C/C(N)=O)C(F)(F)F: 30.2
C=CO[C@@H](/C=C/C(N)=O)C(F)(F)F: 30.7
CC(=O)C/N=C/C=C/OC(F)(F)F: 36.4
CC(=O)NCC=C=COC(F)(F)F: 41.7
C=C[C@@H](C=O)N/C=C\OC(F)(F)F: 49.8

**C17H25N5O2 (±1 kcal/mol)**

CC(=O)c1nc(CN)c(/N=C/[C@@]2(C(C)=O)CC[C@@H]3NCC[C@@H]3C2)[nH]1: 0.0
CC(C)(C)[C@@H]1CC[C@H](/N=N/COc2ccc3nn[nH]c3c2)C[C@@H]1O: 46.2
CN(C)[C@@H]1CCC[C@@H](C#C[C@H]2CC[C@H](C=O)N2)[C@H]1Oc1cnn[nH]1: 82.0

**C10H11ClS2 (±0.2 kcal/mol)**

C=C[C@@H](CCl)S/C=C/c1cccs1: 0.0
C=C[C@@H](CCl)S/C=C\c1cccs1: 0.3

**C11H10O (±0.5 kcal/mol)**

Cc1cccc(-c2ccco2)c1: 0.0
C=Cc1cccc(/C=C/C=O)c1: 16.7
CC#Cc1cccc(CC=O)c1: 30.8
C#CCCc1cccc(C=O)c1: 33.5
C#Cc1cccc(CCC=O)c1: 34.2
C#CC/C=C/c1cccc(O)c1: 41.9
C#CCc1cccc(/C=C\O)c1: 42.2
C#Cc1cccc(/C=C/CO)c1: 44.5
C#C/C=C/c1cccc(OC)c1: 50.0
C#Cc1cccc(/C=C/OC)c1: 50.6
C#Cc1cccc(OCC=C)c1: 53.8
C#CCOc1cccc(C=C)c1: 55.5

**C14H16O2 (±0.3 kcal/mol)**

C=CO[C@@H](/C=C\Oc1ccccc1)C1CC1: 0.0
C=CO[C@@H](/C=C/Oc1ccccc1)C1CC1: 1.3

**C9H16N2O2S (±0.2 kcal/mol)**

CCO[C@@H](C)OC[C@@H](C)c1csnn1: 0.0
CCO[C@@H](C)OC[C@H](C)c1csnn1: 0.1